Conformers of CS(=O)(=O)c1cccc(C(=O)OCC(F)(F)F)c1, calculated (isolated molecules, atoms numbered as in the SMILES, hydrogens last, machine-learned potential, ±0.1 kcal/mol)

conformer: shape | relative energy (kcal/mol)
1: C1-S2-C5-C6 94°; C8-C9-C10-O11 2°; C9-C10-O12-C13 -180°; C10-O12-C13-C14 -175°; O12-C13-C14-F15 61° | 0.00
2: C1-S2-C5-C6 99°; C8-C9-C10-O11 -177°; C9-C10-O12-C13 -180°; C10-O12-C13-C14 -178°; O12-C13-C14-F15 61° | 0.12
3: C1-S2-C5-C6 90°; C8-C9-C10-O11 0°; C9-C10-O12-C13 -177°; C10-O12-C13-C14 103°; O12-C13-C14-F15 61° | 0.37